Calculated positions (Å) and forces (kcal/mol/Å, ±0.2), distorted molecules. Atoms in the order of the SMILES, hydrogens last

# C#CC[C@@](O)(CSC)OC

Energy above the relaxed shape: 193.6 kcal/mol

22
positions, forces
C -0.002 3.208 -1.107 -96.0 -125.1 208.0
C -0.563 2.583 0.014 126.3 154.7 -253.4
C -0.772 1.561 0.890 -143.9 -165.1 -242.5
C -0.349 -0.017 0.427 -190.9 51.1 117.0
O -0.908 -0.733 1.739 20.7 262.7 68.8
C -1.211 -0.577 -0.695 15.5 76.4 -39.6
S -1.314 -2.303 -0.878 57.4 -19.1 -24.6
C 0.456 -2.516 -1.542 20.3 -60.1 81.8
O 0.864 -0.255 0.367 110.2 -6.7 -12.3
C 1.625 0.285 1.444 -197.3 175.1 14.8
H 0.200 3.854 -1.891 2.5 22.4 -20.5
H -2.095 1.439 0.812 78.2 2.7 7.5
H -0.728 1.843 1.736 34.1 59.3 265.8
H -0.913 -1.468 1.368 -11.3 -258.7 -99.1
H -0.729 -0.004 -1.543 -9.7 -28.0 -1.5
H -2.238 -0.185 -0.785 9.8 -0.9 22.8
H 1.326 -2.031 -0.858 -52.2 -48.5 -13.5
H 0.590 -3.609 -1.905 -1.3 38.5 30.9
H 0.734 -1.986 -2.341 -9.8 55.8 -85.8
H 2.393 -0.012 1.172 305.1 -128.6 -73.1
H 1.375 0.023 2.412 -24.6 -10.4 35.0
H 1.922 1.445 1.278 -43.0 -47.4 13.5

# CC(=O)/C=C/C=C\[C@@H]1CO1

Energy above the relaxed shape: 16.2 kcal/mol

20
positions, forces
C -1.602 0.812 2.754 58.2 -15.2 -60.3
C -2.291 -0.410 2.099 149.4 78.2 -53.2
O -3.236 -0.831 2.578 -135.5 -69.4 56.5
C -1.656 -1.006 0.869 -36.9 -27.7 -1.7
C -0.581 -0.585 0.196 13.9 50.3 50.4
C -0.048 -1.215 -0.941 63.5 29.6 -48.1
C 1.050 -0.777 -1.697 -64.5 -37.0 34.3
C 1.826 0.403 -1.374 8.4 -9.0 -0.3
C 2.438 1.133 -2.466 10.5 42.0 -5.4
O 3.231 0.254 -1.684 1.2 3.3 -2.3
H -0.512 0.559 2.986 -34.1 5.3 0.3
H -2.149 1.084 3.600 -15.3 13.3 27.7
H -1.507 1.622 1.982 -8.5 -10.6 19.8
H -2.229 -1.885 0.495 11.0 13.8 6.2
H -0.069 0.316 0.644 -10.0 -23.6 -17.5
H -0.571 -2.057 -1.279 -13.1 -27.2 -11.6
H 1.290 -1.386 -2.575 5.3 11.4 6.8
H 1.650 0.911 -0.436 -2.3 0.1 -2.1
H 2.255 0.845 -3.502 1.5 -0.7 7.4
H 2.636 2.226 -2.296 -2.5 -26.9 -7.0

# C#CC[C@@H]1C=COC1

Energy above the relaxed shape: 99.2 kcal/mol

16
positions, forces
C -1.452 -1.181 -2.615 34.5 17.4 159.7
C -1.192 -1.046 -1.353 -57.0 -35.7 -251.9
C -0.878 -0.936 -0.050 -14.2 255.6 23.0
C 0.512 -0.366 0.238 -22.1 41.5 -7.8
C 0.707 -0.164 1.787 -25.3 243.6 -194.4
C 0.752 1.319 1.797 10.1 -166.1 123.6
O 0.444 1.959 0.756 19.0 52.6 -94.3
C 0.761 1.144 -0.495 -165.8 -53.5 104.8
H -1.666 -1.306 -3.640 -1.9 0.2 -7.1
H -1.636 0.004 0.475 38.1 -64.8 -30.0
H -0.933 -1.679 0.499 -27.8 -168.6 113.8
H 1.096 -1.051 -0.282 45.3 -25.3 -9.5
H 0.934 -0.833 2.411 40.7 -110.5 114.7
H 0.873 1.803 2.785 -4.7 8.7 -23.6
H -0.086 1.489 -1.163 36.7 -18.4 7.5
H 1.708 1.119 -0.780 94.7 23.5 -28.7

# COC[C@@H]1C[C@H]1/C=C\CF

Energy above the relaxed shape: 6.0 kcal/mol

23
positions, forces
C -1.556 -1.337 1.275 -0.3 0.3 -0.6
O -0.828 -2.475 0.860 0.7 1.3 -1.1
C 0.533 -2.205 0.611 5.4 -1.2 0.6
C 0.766 -1.293 -0.560 14.3 12.4 -13.8
C 2.110 -0.570 -0.758 -52.0 -20.0 137.0
C 0.834 0.202 -0.334 11.7 -8.8 -16.3
C 0.228 1.078 -1.346 -3.5 0.2 1.5
C -0.514 2.171 -1.134 -0.3 0.3 -0.4
C -0.859 2.732 0.201 0.2 -0.1 -0.7
F -2.220 2.540 0.456 -0.1 0.0 0.2
H -2.543 -1.683 1.566 0.1 0.0 0.0
H -1.076 -0.860 2.136 0.1 0.1 0.2
H -1.657 -0.599 0.476 0.0 -0.3 0.3
H 1.003 -1.769 1.505 -0.1 -0.2 -0.2
H 0.993 -3.176 0.428 -0.3 0.1 0.3
H 0.300 -1.610 -1.484 -3.4 0.2 1.0
H 2.804 -0.725 0.107 -9.8 4.4 -26.9
H 2.493 -0.445 -1.666 31.9 11.4 -80.6
H 0.749 0.508 0.699 5.1 -0.1 -0.8
H 0.393 0.771 -2.374 -0.2 0.0 -0.1
H -0.926 2.694 -1.987 0.5 0.1 0.2
H -0.684 3.807 0.236 -0.1 -0.1 0.2
H -0.310 2.255 1.010 0.1 0.1 0.1

# NC/C=C(/O)CN

Energy above the relaxed shape: 185.9 kcal/mol

17
positions, forces
N 0.907 2.372 -1.343 -475.3 24.2 -735.3
C -0.047 1.236 -1.343 -61.6 -27.6 -44.9
C 0.480 -0.192 -1.076 21.1 16.5 -71.6
C 0.100 -0.966 -0.071 -41.7 55.6 46.8
O 0.693 -2.101 0.086 5.3 -98.4 94.6
C -0.976 -0.588 1.122 46.7 -150.2 -68.7
N -0.399 -1.188 2.379 180.8 -83.3 -311.5
H 1.317 2.303 -0.756 484.3 -76.0 678.2
H 1.417 2.077 -2.208 5.8 30.2 30.9
H -0.862 1.572 -0.669 6.8 -18.6 -4.2
H -0.639 1.029 -2.435 39.8 34.2 60.6
H 1.112 -0.766 -2.007 -34.6 43.1 66.9
H 0.514 -2.414 1.116 9.7 28.6 -79.7
H -1.198 0.372 0.968 -15.5 90.5 13.9
H -1.900 -1.211 0.855 27.6 19.7 10.1
H 0.071 -0.520 2.718 127.2 138.6 76.9
H -1.073 -1.182 2.833 -326.4 -27.3 236.8

# FC(F)(F)/N=C\C=C\C1CC1

Energy above the relaxed shape: 20.7 kcal/mol

19
positions, forces
F -1.407 -1.919 -1.981 34.3 19.3 -59.2
C -1.884 -2.419 -0.902 -29.8 -12.9 27.5
F -2.673 -1.476 -0.398 -15.2 20.8 22.0
F -2.697 -3.400 -1.236 -10.9 -22.8 -7.9
N -0.933 -2.894 -0.011 37.9 9.1 25.5
C -0.080 -2.038 0.480 -18.4 -52.6 9.0
C -0.011 -0.645 0.249 35.4 51.5 -3.3
C 1.035 0.061 0.800 -19.9 -17.2 3.0
C 1.271 1.516 0.647 58.1 -26.6 27.2
C 0.196 2.467 0.519 -89.2 -11.1 -11.4
C 1.090 2.259 -0.630 -72.0 -101.7 -70.3
H 0.638 -2.487 1.207 -10.7 11.8 -15.4
H -0.688 -0.147 -0.456 5.6 -7.4 10.4
H 1.701 -0.494 1.503 -10.7 12.5 -16.5
H 2.129 1.866 1.203 0.9 -2.7 5.3
H 0.255 3.416 0.961 1.0 20.8 20.9
H -0.867 1.986 0.530 46.2 26.7 -6.4
H 1.752 2.952 -1.005 30.8 33.0 -7.0
H 0.647 1.511 -1.487 26.6 49.3 46.6

# C#CC[C@@H]1CC[C@H](SC)C1=O

Energy above the relaxed shape: 7.8 kcal/mol

23
positions, forces
C -1.501 3.536 -1.815 -1.1 16.2 -0.4
C -1.110 2.398 -1.701 -19.9 43.6 -3.2
C -0.706 1.052 -1.576 39.5 -34.0 10.5
C -0.906 0.485 -0.158 -40.0 37.9 1.1
C -0.153 1.207 0.967 20.2 -29.0 -6.7
C 0.044 0.062 2.010 -20.5 39.8 17.6
C 0.231 -1.167 1.207 16.9 -30.7 -8.5
S 1.988 -1.218 0.669 -2.9 1.9 -10.3
C 1.990 -2.739 -0.326 31.9 -24.3 64.9
C -0.602 -0.970 -0.039 5.4 5.7 7.4
O -0.982 -1.810 -0.809 -0.9 -15.0 -7.3
H -1.791 4.576 -1.918 4.5 -19.9 1.8
H 0.395 1.016 -1.802 -20.5 -5.7 1.8
H -1.233 0.436 -2.294 0.0 -5.8 -3.5
H -2.015 0.590 0.091 25.7 -6.9 -8.2
H 0.837 1.494 0.602 -3.0 4.9 0.0
H -0.668 2.066 1.355 -3.5 5.9 3.0
H -0.893 0.011 2.590 7.7 -5.8 -1.8
H 0.852 0.278 2.713 -1.1 -3.1 -2.5
H 0.035 -2.107 1.715 -4.1 -0.8 0.7
H 3.011 -2.864 -0.720 -12.0 3.3 1.3
H 1.797 -3.582 0.416 4.7 19.7 -26.6
H 1.257 -2.733 -1.062 -26.6 2.0 -31.2

# CCC(C)(C)C(C)=O

Energy above the relaxed shape: 28.6 kcal/mol

22
positions, forces
C -1.945 -0.516 -0.836 -0.4 23.5 -44.3
C -0.626 0.288 -1.013 -6.6 -69.4 -60.1
C 0.566 -0.276 -0.197 -93.0 103.0 78.9
C 1.623 0.710 -0.366 33.1 67.5 -52.7
C 0.932 -1.589 -0.482 33.0 -55.1 -57.1
C 0.087 -0.201 1.372 14.8 66.3 -91.7
C -0.245 1.186 1.857 -14.9 3.9 53.4
O -0.051 -1.170 2.008 -7.0 -63.4 48.4
H -2.278 -0.409 0.138 -18.3 5.7 47.6
H -1.899 -1.588 -1.011 8.9 1.1 -7.0
H -2.748 -0.082 -1.492 17.7 -11.3 11.3
H -0.321 0.105 -2.127 -8.2 14.6 39.2
H -0.819 1.338 -0.901 4.0 9.2 6.3
H 1.996 0.646 -1.448 -9.1 6.4 30.7
H 1.386 1.832 -0.160 -1.2 -48.2 -10.0
H 2.446 0.498 0.243 35.4 -9.3 22.2
H 0.208 -2.318 -0.316 -35.9 -23.3 7.8
H 1.188 -1.638 -1.548 6.5 -6.7 2.4
H 1.749 -1.893 0.109 29.6 -8.0 12.5
H -0.744 1.087 2.855 4.2 -1.9 -19.8
H 0.616 1.807 2.099 6.1 -3.3 -10.8
H -0.913 1.748 1.217 1.4 -1.5 -7.0